Conformers, calculated (gas phase, atoms numbered as in the SMILES, hydrogens last, ±0.004 eV)

C=C(C)CC(=O)C(=O)Cc1ccncc1

conformer	shape	energy above the lowest (eV)
1	C1-C2-C4-C5 -95°; C2-C4-C5-O6 -96°; C4-C5-C7-O8 34°; C5-C7-C9-C10 71°; C7-C9-C10-C11 -94°	0.000
2	C1-C2-C4-C5 105°; C2-C4-C5-O6 104°; C4-C5-C7-O8 -33°; C5-C7-C9-C10 -65°; C7-C9-C10-C11 -71°	0.003
3	C1-C2-C4-C5 -52°; C2-C4-C5-O6 116°; C4-C5-C7-O8 -24°; C5-C7-C9-C10 -72°; C7-C9-C10-C11 -76°	0.031
4	C1-C2-C4-C5 -99°; C2-C4-C5-O6 -85°; C4-C5-C7-O8 1°; C5-C7-C9-C10 -83°; C7-C9-C10-C11 -80°	0.066
5	C1-C2-C4-C5 -114°; C2-C4-C5-O6 10°; C4-C5-C7-O8 -12°; C5-C7-C9-C10 -75°; C7-C9-C10-C11 100°	0.071

C=CCC(=O)C(=O)CC(=O)OC

conformer	shape	energy above the lowest (eV)
1	C1-C2-C3-C4 -129°; C2-C3-C4-O5 -9°; C3-C4-C6-O7 -27°; C4-C6-C8-C9 -63°; C6-C8-C9-O10 -8°	0.000
2	C1-C2-C3-C4 -125°; C2-C3-C4-O5 -1°; C3-C4-C6-O7 29°; C4-C6-C8-C9 63°; C6-C8-C9-O10 5°	0.005
3	C1-C2-C3-C4 -112°; C2-C3-C4-O5 114°; C3-C4-C6-O7 -17°; C4-C6-C8-C9 -59°; C6-C8-C9-O10 159°	0.027
4	C1-C2-C3-C4 128°; C2-C3-C4-O5 7°; C3-C4-C6-O7 -12°; C4-C6-C8-C9 -59°; C6-C8-C9-O10 159°	0.036
5	C1-C2-C3-C4 -129°; C2-C3-C4-O5 -9°; C3-C4-C6-O7 -14°; C4-C6-C8-C9 -60°; C6-C8-C9-O10 160°	0.039

C=CCC(=O)C(=O)CC(F)F

conformer	shape	energy above the lowest (eV)
1	C1-C2-C3-C4 104°; C2-C3-C4-O5 92°; C3-C4-C6-O7 -11°; C4-C6-C8-C9 167°; C6-C8-C9-F10 -72°	0.000
2	C1-C2-C3-C4 106°; C2-C3-C4-O5 -115°; C3-C4-C6-O7 12°; C4-C6-C8-C9 169°; C6-C8-C9-F10 172°	0.000
3	C1-C2-C3-C4 -127°; C2-C3-C4-O5 -4°; C3-C4-C6-O7 -4°; C4-C6-C8-C9 -165°; C6-C8-C9-F10 70°	0.001
4	C1-C2-C3-C4 -127°; C2-C3-C4-O5 -5°; C3-C4-C6-O7 4°; C4-C6-C8-C9 165°; C6-C8-C9-F10 -71°	0.001
5	C1-C2-C3-C4 -106°; C2-C3-C4-O5 108°; C3-C4-C6-O7 -2°; C4-C6-C8-C9 63°; C6-C8-C9-F10 52°	0.015